Conformers (computed, isolated molecules, atoms numbered as in the SMILES, hydrogens last, machine-learned potential, ±0.1 kcal/mol)

CN[C@@]12CC[C@@H]1[C@@H]([Si](C)(C)CCS[C@@H]1CCCS[C@H]3O[C@@H]31)[C@H](N)C2

conformer	shape	relative energy (kcal/mol)
1	C1-N2-C3-C4 68°; C6-C7-Si8-C9 -79°; C7-Si8-C11-C12 -65°; Si8-C11-C12-S13 -69°; C11-C12-S13-C14 102°	0.00
2	C1-N2-C3-C4 69°; C6-C7-Si8-C9 -64°; C7-Si8-C11-C12 -151°; Si8-C11-C12-S13 -65°; C11-C12-S13-C14 174°	0.03
3	C1-N2-C3-C4 -169°; C6-C7-Si8-C9 -170°; C7-Si8-C11-C12 -88°; Si8-C11-C12-S13 57°; C11-C12-S13-C14 61°	0.19

CN[C@@]12CC[C@@H]1[C@@H]([Si](C)(C)CCS[C@@H]1CCCS[C@H]3O[C@H]31)[C@H](N)C2

conformer	shape	relative energy (kcal/mol)
1	C1-N2-C3-C4 68°; C6-C7-Si8-C9 62°; C7-Si8-C11-C12 157°; Si8-C11-C12-S13 55°; C11-C12-S13-C14 59°	0.00
2	C1-N2-C3-C4 -170°; C6-C7-Si8-C9 -159°; C7-Si8-C11-C12 -60°; Si8-C11-C12-S13 -177°; C11-C12-S13-C14 -88°	0.68
3	C1-N2-C3-C4 -171°; C6-C7-Si8-C9 67°; C7-Si8-C11-C12 49°; Si8-C11-C12-S13 65°; C11-C12-S13-C14 -175°	2.20
4	C1-N2-C3-C4 69°; C6-C7-Si8-C9 -57°; C7-Si8-C11-C12 -180°; Si8-C11-C12-S13 177°; C11-C12-S13-C14 179°	2.57
5	C1-N2-C3-C4 -43°; C6-C7-Si8-C9 61°; C7-Si8-C11-C12 69°; Si8-C11-C12-S13 -179°; C11-C12-S13-C14 66°	2.64

CN[C@@]12CC[C@@H]1[C@@H]([Si](C)(C)CCS[C@H]1CCCS[C@@H]3O[C@@H]13)[C@H](N)C2

conformer	shape	relative energy (kcal/mol)
1	C1-N2-C3-C4 -161°; C6-C7-Si8-C9 64°; C7-Si8-C11-C12 55°; Si8-C11-C12-S13 -156°; C11-C12-S13-C14 177°	0.00
2	C1-N2-C3-C4 62°; C6-C7-Si8-C9 159°; C7-Si8-C11-C12 58°; Si8-C11-C12-S13 -172°; C11-C12-S13-C14 71°	0.06
3	C1-N2-C3-C4 -44°; C6-C7-Si8-C9 -174°; C7-Si8-C11-C12 76°; Si8-C11-C12-S13 168°; C11-C12-S13-C14 55°	0.34
4	C1-N2-C3-C4 69°; C6-C7-Si8-C9 52°; C7-Si8-C11-C12 58°; Si8-C11-C12-S13 -178°; C11-C12-S13-C14 94°	1.14

CN[C@@]12CC[C@@H]1[C@@H]([Si](C)(C)CCS[C@H]1CCCS[C@@H]3O[C@H]13)[C@H](N)C2

conformer	shape	relative energy (kcal/mol)
1	C1-N2-C3-C4 -44°; C6-C7-Si8-C9 -178°; C7-Si8-C11-C12 -171°; Si8-C11-C12-S13 176°; C11-C12-S13-C14 -69°	0.00
2	C1-N2-C3-C4 -167°; C6-C7-Si8-C9 -58°; C7-Si8-C11-C12 53°; Si8-C11-C12-S13 -177°; C11-C12-S13-C14 148°	0.43
3	C1-N2-C3-C4 -162°; C6-C7-Si8-C9 76°; C7-Si8-C11-C12 35°; Si8-C11-C12-S13 56°; C11-C12-S13-C14 56°	1.06
4	C1-N2-C3-C4 -161°; C6-C7-Si8-C9 81°; C7-Si8-C11-C12 32°; Si8-C11-C12-S13 60°; C11-C12-S13-C14 -171°	1.62
5	C1-N2-C3-C4 69°; C6-C7-Si8-C9 59°; C7-Si8-C11-C12 50°; Si8-C11-C12-S13 177°; C11-C12-S13-C14 62°	1.93

CN[C@@]12CC[C@@H]1C[C@@](/C(=N/O)C(=O)OC)(P(C)C)[C@]2(NO)C(C)=O

conformer	shape	relative energy (kcal/mol)
1	C1-N2-C3-C4 -140°; C7-C8-C9-N10 13°; C9-N10-O11-H36 174°; C8-C9-C12-O13 43°; C9-C12-O14-C15 178°; hydrogen bond N20-H···O13 2.08 Å; hydrogen bond O21-H···N2 1.80 Å	0.00
2	C1-N2-C3-C4 -45°; C7-C8-C9-N10 16°; C9-N10-O11-H36 178°; C8-C9-C12-O13 93°; C9-C12-O14-C15 -177°; hydrogen bond O21-H···N2 1.94 Å	0.24
3	C1-N2-C3-C4 -2°; C7-C8-C9-N10 -165°; C9-N10-O11-H36 -174°; C8-C9-C12-O13 84°; C9-C12-O14-C15 -178°	1.16
4	C1-N2-C3-C4 68°; C7-C8-C9-N10 -151°; C9-N10-O11-H36 -178°; C8-C9-C12-O13 80°; C9-C12-O14-C15 -178°	1.85
5	C1-N2-C3-C4 50°; C7-C8-C9-N10 -149°; C9-N10-O11-H36 -173°; C8-C9-C12-O13 -73°; C9-C12-O14-C15 178°; hydrogen bond N20-H···N10 2.22 Å	3.08

CN[C@@]12CC[C@@H]1C[C@](/C(=N/O)C(=O)OC)(P(C)C)[C@@]2(NO)C(C)=O

conformer	shape	relative energy (kcal/mol)
1	C1-N2-C3-C4 -60°; C7-C8-C9-N10 -26°; C9-N10-O11-H36 -8°; C8-C9-C12-O13 -162°; C9-C12-O14-C15 -174°; hydrogen bond N2-H···O21 2.30 Å; hydrogen bond O11-H···O13 1.68 Å; hydrogen bond O21-H···O24 2.01 Å	0.00
2	C1-N2-C3-C4 -131°; C7-C8-C9-N10 152°; C9-N10-O11-H36 0°; C8-C9-C12-O13 -178°; C9-C12-O14-C15 -179°; hydrogen bond O11-H···O13 1.66 Å	2.97
3	C1-N2-C3-C4 -50°; C7-C8-C9-N10 144°; C9-N10-O11-H36 177°; C8-C9-C12-O13 80°; C9-C12-O14-C15 -176°; hydrogen bond O21-H···O24 2.01 Å	3.53
4	C1-N2-C3-C4 -43°; C7-C8-C9-N10 -10°; C9-N10-O11-H36 -174°; C8-C9-C12-O13 -46°; C9-C12-O14-C15 -179°; hydrogen bond N20-H···O13 2.10 Å	4.55
5	C1-N2-C3-C4 77°; C7-C8-C9-N10 -174°; C9-N10-O11-H36 179°; C8-C9-C12-O13 83°; C9-C12-O14-C15 -178°	6.59